**Reaction enthalpies from bond strengths (calculated, gas phase, 298.15 K, bond dissociation enthalpies in kJ/mol, ±2 kJ/mol)**

N#CCc1ncccc1CN + O (water) -> N#CCO + NCc1cccnc1 (3-aminomethylpyridine)
Broken: C-C in N#CCc1ncccc1CN 385, O-H in O (water) 496
Formed: C-O in N#CCO 348, C-H in NCc1cccnc1 (3-aminomethylpyridine) 447
ΔH = 881 - 795 = 86 kJ/mol